## Computed conformers of CC(C)[C@H]1O[C@@H]1C(F)(F)F (gas phase, atoms numbered as in the SMILES, hydrogens last, ±0.004 eV)

| conformer | shape | energy above the lowest (eV) |
| --- | --- | --- |
| 1 | C1-C2-C4-O5 76°; O5-C6-C7-F8 76° | 0.000 |
| 2 | C1-C2-C4-O5 -168°; O5-C6-C7-F8 76° | 0.026 |